# Enthalpies of isomers, computed (gas phase, 298.15 K)

## C7H11NO2 (±0.5 kcal/mol)

isomer: enthalpy above the lowest of these (kcal/mol)
- C=C(C)C/C(=N\O)[C@H]1CO1: 51.2
- C=CC/C(CC(C)=O)=N/O: 24.8
- NC(=O)/C=C\OCC1CC1: 4.6
- COC(=O)CC(=N)C1CC1: 0.0

## C6H10O3 (±0.19 kcal/mol)

- CO[C@H]1C[C@H]1CC(=O)O: 0.4
- CO[C@H]1C[C@@H]1CC(=O)O: 0.0

## C6H13N3O (±0.2 kcal/mol)

- NC[C@H]1CNC[C@H]1C(N)=O: 0.4
- NC[C@H]1CNC[C@@H]1C(N)=O: 0.0

## C7H12N6 (±0.2 kcal/mol)

- C(=N/c1nn[nH]n1)/[C@H]1CCCNC1: 2.1
- C(=N\c1nn[nH]n1)/[C@H]1CCCNC1: 0.0

## C6H7NO6 (±0.2 kcal/mol)

- COC(=O)[C@H]1C[C@@H]([N+](=O)[O-])C(=O)O1: 0.4
- COC(=O)[C@H]1C[C@H]([N+](=O)[O-])C(=O)O1: 0.0

## C13H11FO3 (±0.3 kcal/mol)

- C=C/C=C(\C(=O)OC(C)=O)c1ccc(F)cc1: 0.9
- C=C/C=C(/C(=O)OC(C)=O)c1ccc(F)cc1: 0.0

## C14H17N (±0.7 kcal/mol)

- C#Cc1ccccc1CCN1CCCC1: 57.1
- C(#C[C@H]1CCCCCN1)c1ccccc1: 53.7
- C#CCC(C)(C)[C@H]1CCc2cnccc21: 46.3
- CC(C)(C)[C@H]1CCc2cccc(C#N)c21: 5.5
- CCc1cc(C(C)C)c2cnccc2c1: 2.6
- Cc1ncc2c(C(C)C)cccc2c1C: 0.0

## C7H9ClO2 (±0.5 kcal/mol)

- C#C[C@]1(OC)C[C@H](Cl)CO1: 49.5
- O=C(/C=C/[C@H]1CO1)CCCl: 35.1
- C=C/C=C(/OC)C(=O)CCl: 32.2
- C#CCCC(=O)C[C@H](O)Cl: 31.0
- CC#CC[C@H](Cl)C(=O)OC: 26.8
- O=C(/C=C\[C@H](O)Cl)C1CC1: 25.4
- O=C(/C=C(\O)Cl)CC1CC1: 16.8
- C#CC[C@H](Cl)CCC(=O)O: 15.0
- O=C(O)C/C=C/[C@H]1C[C@@H]1Cl: 13.0
- CC(=O)CCC(=C=O)CCl: 12.3
- O=C1O[C@H](Cl)C[C@H]1C1CC1: 4.4
- C=CC[C@H]1C(=O)OC[C@@H]1Cl: 0.0